Bond strengths, calculated (isolated molecules, 298.15 K, some bonds left out, ±1.9 kJ/mol)

N#Cc1cccnc1F

bond	radicals formed	bond dissociation enthalpy (kJ/mol)
C-H	N#Cc1cc[c]nc1F + [H]	457.7
C-H	N#Cc1[c]ccnc1F + [H]	480.5
C-H	N#Cc1c[c]cnc1F + [H]	482.7
C-F	N#Cc1[c]nccc1 + [F]	524.6
C-C	[C]#N + Fc1[c]cccn1	553.0

Brc1cccs1

bond	radicals formed	bond dissociation enthalpy (kJ/mol)
C-Br	[Br] + [c]1cccs1	350.0
C-H	Brc1c[c]cs1 + [H]	482.6
C-H	Brc1[c]ccs1 + [H]	489.0
C-H	Brc1cc[c]s1 + [H]	492.2

N=CCCF

bond	radicals formed	bond dissociation enthalpy (kJ/mol)
C-C	[CH2]C=N + [CH2]F	341.7
C-H	N=C[CH]CF + [H]	376.0
C-C	[CH]=N + [CH2]CF	376.5
N-H	[N]=CCCF + [H]	378.8
C-H	N=[C]CCF + [H]	401.3
C-H	N=CC[CH]F + [H]	419.3
C-F	[CH2]CC=N + [F]	474.8

C#CCC=[O+][O-]

bond	radicals formed	bond dissociation enthalpy (kJ/mol)
C-H	C#C[CH]C=[O+][O-] + [H]	267.9
C-C	[C]#C + [CH2]C=[O+][O-]	375.6
C-H	C#CC[C]=[O+][O-] + [H]	461.0
C-H	[C]#CCC=[O+][O-] + [H]	560.3

Oc1cnccc1S

bond	radicals formed	bond dissociation enthalpy (kJ/mol)
S-H	Oc1cnccc1[S] + [H]	327.5
O-H	[O]c1cnccc1S + [H]	348.2
C-S	Oc1[c]ccnc1 + [SH]	374.8
C-H	Oc1[c]nccc1S + [H]	443.8
C-H	Oc1cn[c]cc1S + [H]	454.0
C-O	[OH] + Sc1[c]cncc1	469.6
C-H	Oc1cnc[c]c1S + [H]	474.5

CC#CCC(=O)C(O)F

bond	radicals formed	bond dissociation enthalpy (kJ/mol)
C-C	[CH2]C#CC + O=[C]C(O)F	315.2
C-H	CC#C[CH]C(=O)C(O)F + [H]	343.3
C-C	CC#CC[C]=O + O[CH]F	349.2
C-H	CC#CCC(=O)[C](O)F + [H]	360.2
C-H	[CH2]C#CCC(=O)C(O)F + [H]	383.4
C-O	CC#CCC(=O)[CH]F + [OH]	401.1
C-F	CC#CCC(=O)[CH]O + [F]	411.2
O-H	CC#CCC(=O)C([O])F + [H]	435.6
C-C	[C]#CC + [CH2]C(=O)C(O)F	488.5
C-C	[CH3] + [C]#CCC(=O)C(O)F	530.9

NCC1CCCSC1

bond	radicals formed	bond dissociation enthalpy (kJ/mol)
C-C	[CH2]N + [CH]1CCCSC1	338.7
C-N	[NH2] + [CH2]C1CCCSC1	359.7
C-H	N[CH]C1CCCSC1 + [H]	384.3
C-H	NCC1CC[CH]SC1 + [H]	389.9
C-H	NCC1[CH]SCCC1 + [H]	391.1
C-H	NC[C]1CCCSC1 + [H]	405.3
C-H	NCC1C[CH]CSC1 + [H]	410.5
C-H	NCC1[CH]CCSC1 + [H]	415.1
N-H	[NH]CC1CCCSC1 + [H]	416.4